Enthalpies of isomers (computed, gas phase, 298.15 K)

C14H13F3O (±1.2 kJ/mol)

isomer: ΔH relative to the lowest isomer listed (kJ/mol)
- C=CC/C=C/C(=O)Cc1ccc(C(F)(F)F)cc1: 0.0
- C=CC/C=C\C(=O)Cc1ccc(C(F)(F)F)cc1: 10.8

C8H13NO2 (±0.9 kJ/mol)

- O=[N+]([O-])[C@@H]1CC[C@H]1C1CCC1: 0.0
- O=[N+]([O-])[C@@H]1CC[C@@H]1C1CCC1: 2.2

C13H9N (±3 kJ/mol)

- c1ccc2c(c1)ccc1ncccc12: 0.0
- C#Cc1cncc(-c2ccccc2)c1: 218.0
- C#Cc1cccnc1-c1ccccc1: 218.6

C7H9NO (±0.8 kJ/mol)

- CC#C/C=N/C(=O)CC: 0.0
- CC#C/C=N\C(=O)CC: 0.3

C7H3F3S (±2 kJ/mol)

- C#Cc1cscc1C(F)(F)F: 0.0
- C#Cc1ccc(C(F)(F)F)s1: 6.0

C12H13F2N (±1 kJ/mol)

- C=C[C@@H](N/C=C/c1ccccc1)C(F)F: 0.0
- C=C[C@@H](N/C=C\c1ccccc1)C(F)F: 0.3